**Computed bonds broken and formed (isolated molecules, 298.15 K, bond dissociation enthalpies in kJ/mol, from a machine-learned potential, ±2 kJ/mol)**

COC1CCN(F)C1 + [H][H] → CO + FN1CCCC1; broken O-C in COC1CCN(F)C1 355.9, H-H in [H][H] 435.4; formed O-H in CO 438.1, C-H in FN1CCCC1 409.8; ΔH 791.3 - 847.9 = -56.6 kJ/mol

COc1cnnnc1 + Br → COc1cnnnc1Br + [H][H]; broken C-H in COc1cnnnc1 441.3, Br-H in Br 364.7; formed C-Br in COc1cnnnc1Br 306.8, H-H in [H][H] 435.4; ΔH 806.0 - 742.2 = 63.8 kJ/mol